**Heats of reaction (calculated, gas phase, 298.15 K, ±0.6 kcal/mol)**

reaction: reaction enthalpy (kcal/mol); Gibbs energy of reaction (kcal/mol)
OC(CBr)Cc1ccco1 → C=C(O)Cc1ccco1 + Br: 14.1; 3.2